Calculated positions (Å) and forces (kJ/mol/Å, ±0.9), distorted molecules. Atoms in the order of the SMILES, hydrogens last

**C=COC(=O)CF**

Energy above the relaxed shape: 586.1 kJ/mol

atom	x (Å)	y (Å)	z (Å)	Fx (kJ/mol/Å)	Fy (kJ/mol/Å)	Fz (kJ/mol/Å)
C1	-0.594	-1.798	1.842	-1127.0	438.4	-491.8
C2	-0.811	-1.048	0.696	-70.3	451.4	46.7
O3	0.189	-0.064	0.231	-112.8	-274.2	36.9
C4	-0.203	0.870	-0.810	3050.3	-1139.1	693.5
O5	-1.100	1.244	-1.010	-2861.9	1149.5	-676.4
C6	1.305	1.227	-1.234	-299.0	440.9	181.9
F7	1.158	2.542	-2.054	74.8	-343.5	54.0
H8	0.129	-2.309	2.023	877.5	-481.2	246.3
H9	-1.588	-2.333	2.075	153.8	82.9	-3.4
H10	-1.849	-0.502	0.278	224.2	-235.9	148.8
H11	1.670	1.753	-0.297	7.8	-133.5	-111.2
H12	1.772	0.289	-1.475	82.4	44.3	-125.3

**O=P(O)(O)OCCF**

Energy above the relaxed shape: 67.8 kJ/mol

atom	x (Å)	y (Å)	z (Å)	Fx (kJ/mol/Å)	Fy (kJ/mol/Å)	Fz (kJ/mol/Å)
O1	-1.041	-0.748	-1.751	-266.1	-58.2	-120.7
P2	0.311	-0.582	-1.374	347.3	73.5	173.5
O3	1.038	-1.839	-0.665	-1.0	172.2	-184.7
O4	1.423	-0.237	-2.453	-139.4	18.4	-118.6
O5	0.437	0.706	-0.378	277.7	-152.8	-180.9
C6	-0.520	1.035	0.512	-121.5	216.3	263.2
C7	-0.310	0.371	1.931	117.4	-24.8	-342.1
F8	-0.494	-1.016	1.700	43.4	31.5	35.0
H9	0.604	-1.916	0.158	-66.1	-55.8	175.2
H10	0.981	0.011	-3.316	77.5	-37.1	145.6
H11	-0.512	2.205	0.660	-2.1	-209.9	-25.8
H12	-1.447	0.734	0.065	-98.1	1.1	36.5
H13	0.739	0.570	2.235	-79.4	-34.3	18.4
H14	-1.066	0.662	2.584	-89.4	59.7	125.4